Computed deprotonation enthalpies (isolated molecules, 298.15 K, ±2 kJ/mol):

C#CC1CCCCCC(CC(=O)C2CCOC2)C1:

ion formed: atom; deprotonation enthalpy (kJ/mol)
C#CC1CCCCCC([CH-]C(=O)C2CCOC2)C1: C; 1487.4
C#CC1CCCCCC(CC(=O)[C-]2CCOC2)C1: C; 1505.7
[C-]#CC1CCCCCC(CC(=O)C2CCOC2)C1: C; 1538.5

CCOC(=O)C(N)N(C)C:

CCOC(=O)[C-](N)N(C)C: C; 1560.2
CCOC(=O)C([NH-])N(C)C: N; 1597.4